Bond strengths, computed (gas phase, 298.15 K, some bonds left out, from a machine-learned potential, ±2 kJ/mol)

**O=CC1CN(S)CCO1**

bond: radicals formed; bond dissociation enthalpy (kJ/mol)
N-S: O=CC1C[N]CCO1 + sulfanyl radical, [SH]; 262
S-H: O=CC1CN([S])CCO1 + hydrogen atom, [H]; 299
C-C: formyl radical, [CH]=O + SN1C[CH]OCC1; 335
C-H: O=[C]C1CN(S)CCO1 + hydrogen atom, [H]; 377
C-H: O=CC1[CH]N(S)CCO1 + hydrogen atom, [H]; 404
C-H: O=CC1CN(S)[CH]CO1 + hydrogen atom, [H]; 405
C-H: O=CC1CN(S)C[CH]O1 + hydrogen atom, [H]; 418

**O=CN1CCOC(F)C1**

C-H: O=CN1[CH]C(F)OCC1 + hydrogen atom, [H]; 390
C-N: formyl radical, [CH]=O + FC1C[N]CCO1; 394
C-H: O=[C]N1CCOC(F)C1 + hydrogen atom, [H]; 398
C-H: O=CN1[CH]COC(F)C1 + hydrogen atom, [H]; 398
C-H: O=CN1C[CH]OC(F)C1 + hydrogen atom, [H]; 416
C-H: O=CN1CCO[C](F)C1 + hydrogen atom, [H]; 418
C-F: O=CN1C[CH]OCC1 + fluorine atom, [F]; 494

**O=CN1CCOC(S)C1**

C-S: O=CN1C[CH]OCC1 + sulfanyl radical, [SH]; 307
S-H: O=CN1CCOC([S])C1 + hydrogen atom, [H]; 369
C-H: O=CN1[CH]C(S)OCC1 + hydrogen atom, [H]; 389
C-N: formyl radical, [CH]=O + SC1C[N]CCO1; 393
C-H: O=CN1CCO[C](S)C1 + hydrogen atom, [H]; 394
C-H: O=[C]N1CCOC(S)C1 + hydrogen atom, [H]; 396
C-H: O=CN1[CH]COC(S)C1 + hydrogen atom, [H]; 397
C-H: O=CN1C[CH]OC(S)C1 + hydrogen atom, [H]; 409